# Geometry of C=C(C)CC(=N)OCO, C6H11NO2, calculated (gas phase, Å, at the energy minimum)

20
C6H11NO2
C -2.419 0.591 -1.194
C -1.700 -0.138 -0.339
C -1.722 -1.638 -0.334
C -0.795 0.509 0.669
C 0.662 0.435 0.280
N 1.148 0.287 -0.886
O 1.457 0.566 1.355
C 2.859 0.648 1.056
O 3.363 -0.528 0.543
H -3.059 0.123 -1.929
H -2.390 1.672 -1.172
H -2.343 -2.028 -1.137
H -0.714 -2.041 -0.444
H -2.112 -2.007 0.616
H -0.896 0.034 1.646
H -1.046 1.563 0.797
H 0.396 0.230 -1.566
H 2.993 1.485 0.370
H 3.334 0.834 2.012
H 2.983 -0.598 -0.343

Rotational constants (GHz): 3.741, 0.816, 0.789